## Acidities (computed, gas phase, 298.15 K, machine-learned potential, ±0.6 kcal/mol)

### C=Cc1cc2cccc(SC)c2[nH]1

ion formed: atom; deprotonation enthalpy (kcal/mol)
- C=Cc1cc2cccc(SC)c2[n-]1: N; 343.2

### C#Cc1cc2ccc(C=O)cc2o1

- [C-]#Cc1cc2ccc(C=O)cc2o1: C; 355.4

### CN(C)C=CC(O)c1ccco1

- CN(C)C=CC([O-])c1ccco1: O; 368.7

### CC(=O)Nc1cccc(NCS)c1

- CC(=O)Nc1cccc(NC[S-])c1: S; 342.7
- CC(=O)[N-]c1cccc(NCS)c1: N; 346.2
- CC(=O)Nc1cccc([N-]CS)c1: N; 353.3
- [CH2-]C(=O)Nc1cccc(NCS)c1: C; 366.4

### O=C(Cc1nonc1NO)c1cccc(COc2ccccc2)n1

- O=C([CH-]c1nonc1NO)c1cccc(COc2ccccc2)n1: C; 329.0
- O=C(Cc1nonc1[N-]O)c1cccc(COc2ccccc2)n1: N; 337.1
- O=C(Cc1nonc1N[O-])c1cccc(COc2ccccc2)n1: O; 341.3

### NCC(N)C(=O)NCS

- NCC(N)C(=O)NC[S-]: S; 343.9
- NCC(N)C(=O)[N-]CS: N; 348.1
- NC[C-](N)C(=O)NCS: C; 368.6

### NCc1cccc(C=CCC2CC2)c1

- [NH-]Cc1cccc(C=CCC2CC2)c1: N; 389.8

### CS(=O)CC(=O)CC(O)c1ccccc1

- CS(=O)[CH-]C(=O)CC(O)c1ccccc1: C; 338.9
- CS(=O)CC(=O)[CH-]C(O)c1ccccc1: C; 341.5
- CS(=O)CC(=O)CC([O-])c1ccccc1: O; 351.0
- [CH2-]S(=O)CC(=O)CC(O)c1ccccc1: C; 362.0

### Oc1ccccc1OCC1CCC2OC2CC1

- [O-]c1ccccc1OCC1CCC2OC2CC1: O; 345.7